Calculated bond strengths of CCC1CCC(CC(=O)O)C1 (isolated molecules, 298.15 K, ±0.5 kcal/mol):

{"bond": "C-C", "radicals_formed": "methyl radical ([CH3]) + [CH2]C1CCC(CC(=O)O)C1", "bond_dissociation_enthalpy_kcal_per_mol": 89.3}
{"bond": "C-C", "radicals_formed": "ethyl radical ([CH2]C) + O=C(O)CC1C[CH]CC1", "bond_dissociation_enthalpy_kcal_per_mol": 85.3}
{"bond": "C-C", "radicals_formed": "CCC1C[CH]CC1 + [CH2]C(=O)O", "bond_dissociation_enthalpy_kcal_per_mol": 82.9}
{"bond": "C-C", "radicals_formed": "[CH2]C1CCC(CC)C1 + O=[C]O", "bond_dissociation_enthalpy_kcal_per_mol": 93.3}
{"bond": "C-O", "radicals_formed": "CCC1CCC(C[C]=O)C1 + hydroxyl radical ([OH])", "bond_dissociation_enthalpy_kcal_per_mol": 109.4}
{"bond": "C-H", "radicals_formed": "[CH2]CC1CCC(CC(=O)O)C1 + hydrogen atom ([H])", "bond_dissociation_enthalpy_kcal_per_mol": 101.4}
{"bond": "C-H", "radicals_formed": "C[CH]C1CCC(CC(=O)O)C1 + hydrogen atom ([H])", "bond_dissociation_enthalpy_kcal_per_mol": 98.7}
{"bond": "C-H", "radicals_formed": "CC[C]1CCC(CC(=O)O)C1 + hydrogen atom ([H])", "bond_dissociation_enthalpy_kcal_per_mol": 95.1}
{"bond": "C-H", "radicals_formed": "CCC1[CH]CC(CC(=O)O)C1 + hydrogen atom ([H])", "bond_dissociation_enthalpy_kcal_per_mol": 96.5}
{"bond": "C-H", "radicals_formed": "CCC1C[CH]C(CC(=O)O)C1 + hydrogen atom ([H])", "bond_dissociation_enthalpy_kcal_per_mol": 96.6}
{"bond": "C-H", "radicals_formed": "CCC1CC[C](CC(=O)O)C1 + hydrogen atom ([H])", "bond_dissociation_enthalpy_kcal_per_mol": 95.0}
{"bond": "C-H", "radicals_formed": "CCC1CCC([CH]C(=O)O)C1 + hydrogen atom ([H])", "bond_dissociation_enthalpy_kcal_per_mol": 93.8}
{"bond": "O-H", "radicals_formed": "CCC1CCC(CC([O])=O)C1 + hydrogen atom ([H])", "bond_dissociation_enthalpy_kcal_per_mol": 109.4}
{"bond": "C-H", "radicals_formed": "CCC1[CH]C(CC(=O)O)CC1 + hydrogen atom ([H])", "bond_dissociation_enthalpy_kcal_per_mol": 96.9}